Conformers, computed (isolated molecules, atoms numbered as in the SMILES, hydrogens last, ±0.4 kJ/mol)

C[Si](C)(C)[C@@H]1C[C@H]1/C=C/c1ccco1:

conformer	shape	relative energy (kJ/mol)
1	C1-Si2-C5-C6 155°; C6-C7-C8-C9 -148°; C8-C9-C10-C11 8°	0.0
2	C1-Si2-C5-C6 157°; C6-C7-C8-C9 91°; C8-C9-C10-C11 -178°	0.6
3	C1-Si2-C5-C6 154°; C6-C7-C8-C9 38°; C8-C9-C10-C11 179°	2.7
4	C1-Si2-C5-C6 44°; C6-C7-C8-C9 89°; C8-C9-C10-C11 11°	5.8
5	C1-Si2-C5-C6 36°; C6-C7-C8-C9 35°; C8-C9-C10-C11 0°	8.0

C[Si](C)(C)[C@@H]1C[C@H]1/C=C\c1ccco1:

conformer	shape	relative energy (kJ/mol)
1	C1-Si2-C5-C6 24°; C6-C7-C8-C9 -158°; C8-C9-C10-C11 179°	0.0
2	C1-Si2-C5-C6 146°; C6-C7-C8-C9 -160°; C8-C9-C10-C11 176°	0.0
3	C1-Si2-C5-C6 -85°; C6-C7-C8-C9 -164°; C8-C9-C10-C11 -21°	2.5

N=C(CF)OCC(=O)O:

conformer	shape	relative energy (kJ/mol)
1	N1-C2-C3-F4 5°; N1-C2-O5-C6 7°; C2-O5-C6-C7 74°; O5-C6-C7-O8 8°; C6-C7-O9-H15 -179°	0.0
2	N1-C2-C3-F4 -2°; N1-C2-O5-C6 -12°; C2-O5-C6-C7 83°; O5-C6-C7-O8 119°; C6-C7-O9-H15 -1°; hydrogen bond O9-H···N1 1.81 Å	3.7
3	N1-C2-C3-F4 1°; N1-C2-O5-C6 2°; C2-O5-C6-C7 70°; O5-C6-C7-O8 -166°; C6-C7-O9-H15 179°	3.7

15
N=C(CF)OCC(=O)O conformer 1, 0.0 kJ/mol
N -1.1190 0.7008 0.8093
C -0.0970 1.0354 0.1531
C 0.1380 2.3030 -0.6169
F -0.9198 3.1627 -0.4278
O 0.9917 0.2449 0.0431
C 0.8444 -1.0445 0.5965
C -0.0336 -1.9095 -0.2793
O -0.4403 -1.6185 -1.3675
O -0.2718 -3.0866 0.3264
H -1.8108 1.4419 0.7649
H 1.0519 2.7857 -0.2753
H 0.2220 2.0733 -1.6779
H 0.4199 -1.0049 1.5971
H 1.8400 -1.4795 0.6345
H -0.8158 -3.6042 -0.2802

15
N=C(CF)OCC(=O)O conformer 2, 3.7 kJ/mol
N 0.7015 0.6713 1.0380
C 0.4537 0.7150 -0.2027
C 0.6858 1.8754 -1.1289
F 1.1743 2.9418 -0.4127
O -0.0785 -0.3056 -0.8794
C -0.1440 -1.5825 -0.2229
C -1.3589 -1.7418 0.6876
O -2.1807 -2.5931 0.4869
O -1.4266 -0.9092 1.7251
H 1.1097 1.5454 1.3514
H 1.4098 1.6009 -1.8941
H -0.2525 2.1603 -1.6013
H -0.2320 -2.3088 -1.0209
H 0.7718 -1.7382 0.3481
H -0.6336 -0.3309 1.7258

15
N=C(CF)OCC(=O)O conformer 3, 3.7 kJ/mol
N 0.8518 1.1442 -0.4762
C 0.5571 0.5176 0.5766
C 1.4276 0.2438 1.7699
F 2.6624 0.8210 1.5835
O -0.6562 -0.0344 0.7766
C -1.5613 0.1159 -0.3034
C -1.2079 -0.6981 -1.5277
O -1.7076 -0.5031 -2.6011
O -0.3432 -1.6918 -1.2726
H 1.8088 1.4776 -0.4224
H 1.5535 -0.8306 1.8926
H 0.9745 0.6604 2.6677
H -1.6383 1.1541 -0.6148
H -2.5220 -0.2345 0.0658
H -0.1992 -2.1421 -2.1146

c1ccc(C[C@@H]2CCN(c3ccccc3)C2)cc1:

conformer	shape	relative energy (kJ/mol)
1	C3-C4-C5-C6 78°; C4-C5-C6-C7 179°; C8-N9-C10-C11 164°	0.0
2	C3-C4-C5-C6 75°; C4-C5-C6-C7 178°; C8-N9-C10-C11 3°	0.5
3	C3-C4-C5-C6 78°; C4-C5-C6-C7 51°; C8-N9-C10-C11 -178°	0.6
4	C3-C4-C5-C6 101°; C4-C5-C6-C7 -65°; C8-N9-C10-C11 -177°	0.9
5	C3-C4-C5-C6 -72°; C4-C5-C6-C7 -62°; C8-N9-C10-C11 165°	1.2